Effects of one substituent, computed (gas phase, 298.15 K, ±1.7 kJ/mol)

Bond dissociation enthalpy:

| substituent | molecule | product | bond dissociation enthalpy (kJ/mol) |
| --- | --- | --- | --- |
| hydroxy | Oc1ccc2c(O)c[nH]c2c1 | Oc1ccc2c(O)[c][nH]c2c1 + [H] | 464 |
| carbamoyl | NC(=O)c1c[nH]c2cc(O)ccc12 | NC(=O)c1[c][nH]c2cc(O)ccc12 + [H] | 495 |
| formyl | O=Cc1c[nH]c2cc(O)ccc12 | O=Cc1[c][nH]c2cc(O)ccc12 + [H] | 501 |
| acetoxy | CC(=O)Oc1c[nH]c2cc(O)ccc12 | CC(=O)Oc1[c][nH]c2cc(O)ccc12 + [H] | 503 |
| methoxycarbonyl | COC(=O)c1c[nH]c2cc(O)ccc12 | COC(=O)c1[c][nH]c2cc(O)ccc12 + [H] | 503 |
| cyano | N#Cc1c[nH]c2cc(O)ccc12 | N#Cc1[c][nH]c2cc(O)ccc12 + [H] | 505 |
| chloro | Oc1ccc2c(Cl)c[nH]c2c1 | Oc1ccc2c(Cl)[c][nH]c2c1 + [H] | 506 |
| nitro | O=[N+]([O-])c1c[nH]c2cc(O)ccc12 | O=[N+]([O-])c1[c][nH]c2cc(O)ccc12 + [H] | 511 |

| substituent | molecule | product | bond dissociation enthalpy (kJ/mol) |
| --- | --- | --- | --- |
| aminomethyl | N#CCCCCN | N#CC[CH]CCN + [H] | 415 |
| nitro | N#CCCC[N+](=O)[O-] | N#CC[CH]C[N+](=O)[O-] + [H] | 419 |
| H | CCCC#N | C[CH]CC#N + [H] | 419 |
| cyanomethyl | N#CCCCCC#N | N#CC[CH]CCC#N + [H] | 421 |
| phenyl | N#CCCCc1ccccc1 | N#CC[CH]Cc1ccccc1 + [H] | 422 |
| methoxycarbonyl | COC(=O)CCCC#N | COC(=O)C[CH]CC#N + [H] | 423 |
| ethynyl | C#CCCCC#N | C#CC[CH]CC#N + [H] | 426 |
| cyano | N#CCCCC#N | N#CC[CH]CC#N + [H] | 428 |

Hydrogenation of the C=O bond with [H][H]:

| substituent | molecule | product | reaction enthalpy (kJ/mol) |
| --- | --- | --- | --- |
| carboxy | COCC(=O)C(=O)O | COCC(O)C(=O)O | -97 |
| chloromethyl | COCC(=O)CCl | COCC(O)CCl | -87 |
| fluoromethyl | COCC(=O)CF | COCC(O)CF | -86 |
| H | COCC=O | COCCO | -86 |
| methyl | COCC(C)=O | COCC(C)O | -72 |
| hydroxymethyl | COCC(=O)CO | COCC(O)CO | -72 |
| vinyl | C=CC(=O)COC | C=CC(O)COC | -68 |